Calculated enthalpies of homolysis (gas phase, 298.15 K, some bonds left out, from a machine-learned potential, ±0.5 kcal/mol)

CC(C)C=CB(O)O:

{"bond": "C-C", "radicals_formed": "[CH3] (methyl radical) + C[CH]C=CB(O)O", "enthalpy_of_homolysis_kcal_per_mol": 72.1}
{"bond": "C-C", "radicals_formed": "C[CH]C (isopropyl radical) + [CH]=CB(O)O", "enthalpy_of_homolysis_kcal_per_mol": 97.2}
{"bond": "C-B", "radicals_formed": "[CH]=CC(C)C + O[B]O", "enthalpy_of_homolysis_kcal_per_mol": 116.2}
{"bond": "B-O", "radicals_formed": "CC(C)C=C[B]O + [OH] (hydroxyl radical)", "enthalpy_of_homolysis_kcal_per_mol": 147.6}
{"bond": "C-H", "radicals_formed": "[CH2]C(C)C=CB(O)O + [H] (hydrogen atom)", "enthalpy_of_homolysis_kcal_per_mol": 102.5}
{"bond": "C-H", "radicals_formed": "C[C](C)C=CB(O)O + [H] (hydrogen atom)", "enthalpy_of_homolysis_kcal_per_mol": 80.9}
{"bond": "C-H", "radicals_formed": "CC(C)[C]=CB(O)O + [H] (hydrogen atom)", "enthalpy_of_homolysis_kcal_per_mol": 105.5}
{"bond": "C-H", "radicals_formed": "CC(C)C=[C]B(O)O + [H] (hydrogen atom)", "enthalpy_of_homolysis_kcal_per_mol": 104.0}
{"bond": "O-H", "radicals_formed": "CC(C)C=CB([O])O + [H] (hydrogen atom)", "enthalpy_of_homolysis_kcal_per_mol": 115.0}

CC(=O)CCCC[Si](C)(C)C:

{"bond": "C-C", "radicals_formed": "[CH3] (methyl radical) + C[Si](C)(C)CCCC[C]=O", "enthalpy_of_homolysis_kcal_per_mol": 84.4}
{"bond": "C-C", "radicals_formed": "C[C]=O (acetyl radical) + [CH2]CCC[Si](C)(C)C", "enthalpy_of_homolysis_kcal_per_mol": 83.8}
{"bond": "C-C", "radicals_formed": "[CH2]C(C)=O + [CH2]CC[Si](C)(C)C", "enthalpy_of_homolysis_kcal_per_mol": 84.3}
{"bond": "C-C", "radicals_formed": "[CH2]CC(C)=O + [CH2]C[Si](C)(C)C", "enthalpy_of_homolysis_kcal_per_mol": 86.5}
{"bond": "C-C", "radicals_formed": "[CH2]CCC(C)=O + [CH2][Si](C)(C)C", "enthalpy_of_homolysis_kcal_per_mol": 86.4}
{"bond": "C-Si", "radicals_formed": "[CH2]CCCC(C)=O + C[Si](C)C", "enthalpy_of_homolysis_kcal_per_mol": 89.8}
{"bond": "C-Si", "radicals_formed": "CC(=O)CCCC[Si](C)C + [CH3] (methyl radical)", "enthalpy_of_homolysis_kcal_per_mol": 92.8}
{"bond": "C-H", "radicals_formed": "[CH2]C(=O)CCCC[Si](C)(C)C + [H] (hydrogen atom)", "enthalpy_of_homolysis_kcal_per_mol": 96.4}
{"bond": "C-H", "radicals_formed": "CC(=O)[CH]CCC[Si](C)(C)C + [H] (hydrogen atom)", "enthalpy_of_homolysis_kcal_per_mol": 91.7}
{"bond": "C-H", "radicals_formed": "CC(=O)C[CH]CC[Si](C)(C)C + [H] (hydrogen atom)", "enthalpy_of_homolysis_kcal_per_mol": 98.6}
{"bond": "C-H", "radicals_formed": "CC(=O)CC[CH]C[Si](C)(C)C + [H] (hydrogen atom)", "enthalpy_of_homolysis_kcal_per_mol": 95.5}
{"bond": "C-H", "radicals_formed": "CC(=O)CCC[CH][Si](C)(C)C + [H] (hydrogen atom)", "enthalpy_of_homolysis_kcal_per_mol": 97.6}
{"bond": "C-H", "radicals_formed": "[CH2][Si](C)(C)CCCCC(C)=O + [H] (hydrogen atom)", "enthalpy_of_homolysis_kcal_per_mol": 101.2}

CCC(Cl)N(C)C:

{"bond": "C-C", "radicals_formed": "[CH2]C (ethyl radical) + CN(C)[CH]Cl", "enthalpy_of_homolysis_kcal_per_mol": 87.0}
{"bond": "C-Cl", "radicals_formed": "CC[CH]N(C)C + [Cl] (chlorine atom)", "enthalpy_of_homolysis_kcal_per_mol": 84.0}
{"bond": "C-N", "radicals_formed": "CC[CH]Cl + C[N]C", "enthalpy_of_homolysis_kcal_per_mol": 83.3}
{"bond": "C-N", "radicals_formed": "CCC(Cl)[N]C + [CH3] (methyl radical)", "enthalpy_of_homolysis_kcal_per_mol": 82.9}
{"bond": "C-H", "radicals_formed": "[CH2]CC(Cl)N(C)C + [H] (hydrogen atom)", "enthalpy_of_homolysis_kcal_per_mol": 101.5}
{"bond": "C-H", "radicals_formed": "C[CH]C(Cl)N(C)C + [H] (hydrogen atom)", "enthalpy_of_homolysis_kcal_per_mol": 99.6}
{"bond": "C-H", "radicals_formed": "CC[C](Cl)N(C)C + [H] (hydrogen atom)", "enthalpy_of_homolysis_kcal_per_mol": 97.2}
{"bond": "C-H", "radicals_formed": "[CH2]N(C)C(Cl)CC + [H] (hydrogen atom)", "enthalpy_of_homolysis_kcal_per_mol": 94.7}

OCc1csc(Br)n1:

{"bond": "C-O", "radicals_formed": "[OH] (hydroxyl radical) + [CH2]c1csc(Br)n1", "enthalpy_of_homolysis_kcal_per_mol": 82.2}
{"bond": "C-C", "radicals_formed": "[CH2]O + Brc1n[c]cs1", "enthalpy_of_homolysis_kcal_per_mol": 103.3}
{"bond": "C-Br", "radicals_formed": "OCc1cs[c]n1 + [Br] (bromine atom)", "enthalpy_of_homolysis_kcal_per_mol": 78.6}
{"bond": "O-H", "radicals_formed": "[O]Cc1csc(Br)n1 + [H] (hydrogen atom)", "enthalpy_of_homolysis_kcal_per_mol": 105.5}
{"bond": "C-H", "radicals_formed": "O[CH]c1csc(Br)n1 + [H] (hydrogen atom)", "enthalpy_of_homolysis_kcal_per_mol": 81.7}
{"bond": "C-H", "radicals_formed": "OCc1[c]sc(Br)n1 + [H] (hydrogen atom)", "enthalpy_of_homolysis_kcal_per_mol": 118.7}

CC(=O)Nc1ccc(C#N)cn1:

{"bond": "C-C", "radicals_formed": "[CH3] (methyl radical) + N#Cc1ccc(N[C]=O)nc1", "enthalpy_of_homolysis_kcal_per_mol": 89.6}
{"bond": "C-N", "radicals_formed": "C[C]=O (acetyl radical) + N#Cc1ccc([NH])nc1", "enthalpy_of_homolysis_kcal_per_mol": 88.2}
{"bond": "C-N", "radicals_formed": "CC([NH])=O + N#Cc1cc[c]nc1", "enthalpy_of_homolysis_kcal_per_mol": 112.4}
{"bond": "C-C", "radicals_formed": "CC(=O)Nc1cc[c]cn1 + [C]#N", "enthalpy_of_homolysis_kcal_per_mol": 134.6}
{"bond": "C-H", "radicals_formed": "[CH2]C(=O)Nc1ccc(C#N)cn1 + [H] (hydrogen atom)", "enthalpy_of_homolysis_kcal_per_mol": 98.0}
{"bond": "N-H", "radicals_formed": "CC(=O)[N]c1ccc(C#N)cn1 + [H] (hydrogen atom)", "enthalpy_of_homolysis_kcal_per_mol": 103.8}
{"bond": "C-H", "radicals_formed": "CC(=O)Nc1[c]cc(C#N)cn1 + [H] (hydrogen atom)", "enthalpy_of_homolysis_kcal_per_mol": 114.5}
{"bond": "C-H", "radicals_formed": "CC(=O)Nc1c[c]c(C#N)cn1 + [H] (hydrogen atom)", "enthalpy_of_homolysis_kcal_per_mol": 114.2}
{"bond": "C-H", "radicals_formed": "CC(=O)Nc1ccc(C#N)[c]n1 + [H] (hydrogen atom)", "enthalpy_of_homolysis_kcal_per_mol": 109.3}

C#Cc1ccc(P(C)C)[nH]1:

{"bond": "C-C", "radicals_formed": "[C]#C + CP(C)c1cc[c][nH]1", "enthalpy_of_homolysis_kcal_per_mol": 147.7}
{"bond": "C-P", "radicals_formed": "C#Cc1cc[c][nH]1 + C[P]C", "enthalpy_of_homolysis_kcal_per_mol": 94.7}
{"bond": "C-P", "radicals_formed": "C#Cc1ccc([P]C)[nH]1 + [CH3] (methyl radical)", "enthalpy_of_homolysis_kcal_per_mol": 68.6}
{"bond": "C-H", "radicals_formed": "[C]#Cc1ccc(P(C)C)[nH]1 + [H] (hydrogen atom)", "enthalpy_of_homolysis_kcal_per_mol": 121.6}
{"bond": "C-H", "radicals_formed": "C#Cc1[c]cc(P(C)C)[nH]1 + [H] (hydrogen atom)", "enthalpy_of_homolysis_kcal_per_mol": 119.4}
{"bond": "C-H", "radicals_formed": "C#Cc1c[c]c(P(C)C)[nH]1 + [H] (hydrogen atom)", "enthalpy_of_homolysis_kcal_per_mol": 118.9}
{"bond": "C-H", "radicals_formed": "C#Cc1ccc(P([CH2])C)[nH]1 + [H] (hydrogen atom)", "enthalpy_of_homolysis_kcal_per_mol": 97.7}
{"bond": "N-H", "radicals_formed": "C#CC1=CC=C(P(C)C)[N]1 + [H] (hydrogen atom)", "enthalpy_of_homolysis_kcal_per_mol": 90.4}